Reaction enthalpies from bond strengths (computed, isolated molecules, 298.15 K, bond dissociation enthalpies in kcal/mol, machine-learned potential, ±0.6 kcal/mol)

CS(=O)(=O)CCc1cccc(Cl)c1 + [H][H] (hydrogen) → CCS(C)(=O)=O + Clc1ccccc1 (chlorobenzene)
Broken: C-C in CS(=O)(=O)CCc1cccc(Cl)c1 103.0, H-H in [H][H] (hydrogen) 104.1
Formed: C-H in CCS(C)(=O)=O 101.0, C-H in Clc1ccccc1 (chlorobenzene) 112.9
ΔH = 207.1 - 213.9 = -6.8 kcal/mol